Electron affinities of radicals (calculated, isolated molecules, 298.15 K, machine-learned potential, ±0.02 eV):

{"radical": "CC(C)C=C[CH]S(C)(=O)=O", "anion": "CC(C)C=C[CH-]S(C)(=O)=O", "electron_affinity_ev": 1.991}
{"radical": "[CH2]S(=O)(=O)CC=CC(C)C", "anion": "[CH2-]S(=O)(=O)CC=CC(C)C", "electron_affinity_ev": 2.276}